## Reaction thermochemistry, computed (isolated molecules, 298.15 K, machine-learned potential, ±3 kJ/mol)

reaction: type | reaction enthalpy (kJ/mol) | Gibbs energy of reaction (kJ/mol) | log10 K
CC(=O)COC(=O)NCO + O (water) ⇌ CC(=O)COC(=O)O + NCO: hydrolysis of the C(=O)-N bond | 40 | 32 | -5.5
CC(=O)COC(=O)NCS + O (water) ⇌ CC(=O)COC(=O)O + NCS: hydrolysis of the C(=O)-N bond | 36 | 29 | -5.0
CC(=O)COC(=O)NCS(C)(=O)=O + C (methane) ⇌ CC(C)=O (acetone) + COC(=O)NCS(C)(=O)=O: exchange of groups with methane | 20 | 5 | -0.9